Geometry, computed (gas phase, Å, at the energy minimum)

25
C8H15NO
H -3.74 0.12 2.87
N -3.32 0.64 2.11
H 3.18 1.03 -1.35
H -0.77 -1.01 -0.78
C 2.91 -1.28 0.15
C 0.88 0.12 -0.17
H -1.71 -0.68 2.14
C -2.36 -0.20 1.41
H -1.76 2.08 -1.18
C 2.70 0.20 -1.86
H 2.39 -1.94 0.85
H -4.07 0.89 1.48
H -1.01 1.44 1.08
H 3.40 -0.50 0.73
C -0.43 -0.16 -0.20
H 1.45 -1.49 -1.41
H 1.22 0.97 0.41
C -1.49 0.65 0.49
O -3.47 1.09 -0.82
C -2.31 1.34 -0.58
C 1.94 -0.68 -0.86
H 3.47 -0.38 -2.37
H -2.82 -1.00 0.81
H 2.02 0.61 -2.61
H 3.68 -1.86 -0.35
SMILES: CC(C)/C=C/[C@@H](C=O)CN

28
C12H13NO2
C 0.39 -0.14 3.71
H 0.85 -1.64 1.31
C -1.35 0.67 -2.65
H -0.87 -1.91 1.04
C 0.86 -0.29 -1.25
C -0.37 -1.24 3.04
H -0.08 -2.21 3.46
O -1.21 0.63 -5.35
C -0.27 0.16 0.96
C 0.94 0.88 3.04
C 0.88 -0.28 -2.64
H 1.73 -0.64 -3.19
C -0.23 0.20 -3.31
H -1.44 -1.13 3.26
H 1.72 -0.67 -0.71
H -1.23 0.57 1.29
H 0.49 -0.19 4.79
C -0.15 -1.25 1.53
H 1.79 0.81 1.08
C -0.25 0.18 -0.54
H 1.50 1.63 3.59
C 0.83 1.05 1.56
O 0.79 -0.20 -5.34
H 0.63 2.09 1.32
H -2.19 1.04 -3.21
C -1.35 0.66 -1.26
H -2.21 1.02 -0.73
N -0.21 0.21 -4.78
SMILES: O=[N+]([O-])c1ccc([C@@H]2CC=CCC2)cc1

25
C8H15NO
H 2.27 -1.77 1.74
C 1.94 -0.73 1.80
H 0.04 1.63 -2.69
C 0.05 -0.33 -0.66
H 2.33 -0.29 2.72
C -0.80 0.90 -0.83
H -0.97 1.29 0.18
H -2.82 1.38 -1.46
H 2.37 -0.21 0.95
C 0.44 -0.67 1.77
C -2.16 0.51 -1.43
C -0.28 -0.15 2.77
C -0.23 -1.21 0.53
H 0.20 0.25 3.65
H -2.65 -0.26 -0.85
H 0.82 2.28 -1.25
H 0.13 -2.22 0.32
H -0.78 2.86 -1.72
H -1.36 -0.12 2.73
H -2.02 0.14 -2.44
H -1.31 -1.25 0.69
N 0.96 -0.54 -1.53
C -0.14 1.98 -1.67
H 2.29 -1.75 -2.02
O 1.68 -1.73 -1.27
SMILES: C=C(C)C/C(=N\O)C(C)C

22
C7H8ClNO5
N 0.46 1.19 1.74
C 0.76 -0.66 -1.71
H -0.23 2.38 -0.49
H 0.81 -2.43 -2.34
Cl -1.38 -0.20 2.95
O -2.13 -2.32 0.61
C -0.34 0.06 1.58
O -2.93 -0.64 -0.61
H -1.01 0.48 -1.65
O 1.86 -0.40 -2.12
O 0.23 -1.15 1.04
H -1.29 -2.49 1.06
H 1.17 1.90 -1.47
C -0.17 0.29 -0.99
H 0.92 1.18 2.64
C -0.73 -0.41 0.24
H 2.12 0.71 0.50
C -2.04 -1.13 0.03
H 1.85 2.43 0.85
C 1.36 1.48 0.63
C 0.53 1.61 -0.64
O 0.18 -1.87 -1.87
SMILES: O=C(O)[C@@H]1CCN[C@]2(Cl)O[C@]12C(=O)O

26
C12H12N2
C -0.82 -1.86 -1.22
H 3.67 -1.88 1.55
H -1.83 -2.21 -1.41
N 3.43 0.04 0.86
H 1.16 -1.76 -1.93
N -1.62 0.03 0.01
C -2.20 2.83 -0.04
H -1.78 0.21 2.08
H -1.58 0.58 -0.84
C 2.56 0.91 0.34
C 1.22 0.61 0.08
H -2.40 2.56 2.10
H 2.94 1.90 0.14
C 2.96 -1.18 1.13
H 0.57 1.38 -0.33
C -2.16 2.08 1.17
C 0.15 -2.10 -2.09
H -1.00 -1.72 0.89
H -0.05 -2.66 -3.00
H 1.33 -2.59 1.13
C -0.68 -1.08 0.06
C -2.20 3.43 -1.09
C 1.65 -1.58 0.89
H -2.22 3.97 -2.00
C -1.84 0.77 1.15
C 0.75 -0.66 0.35
SMILES: C#C/C=C\N[C@@H](C=C)c1ccncc1

24
C8H12O3S
H 1.15 -0.96 0.96
H -2.22 -3.47 0.50
C -1.67 -1.28 0.71
C 2.29 2.73 -0.68
S 0.57 2.41 -0.44
C -0.57 -0.98 -0.33
H -2.75 -2.41 -0.82
H -0.97 -0.39 -1.15
H 2.73 3.03 0.26
H -2.46 -0.55 0.84
O 0.01 3.54 0.25
C -1.98 -2.58 -0.07
H 0.17 -3.03 -0.10
H -1.23 -1.51 1.68
C 0.17 1.37 1.88
C 0.73 -0.36 0.16
H -0.44 -2.75 -1.74
O 0.04 1.98 -1.70
H 2.77 1.83 -1.07
C -0.57 -2.48 -0.70
O -0.13 1.62 2.97
H 1.46 -0.34 -0.65
C 0.53 1.06 0.65
H 2.35 3.53 -1.41
SMILES: CS(=O)(=O)C(=C=O)CC1CCC1